# Computed electron affinities of radicals (gas phase, 298.15 K, machine-learned potential, ±2 kJ/mol)

radical	anion	electron affinity (kJ/mol)
CC#CC1=CC(CC[O])C1	CC#CC1=CC(CC[O-])C1	189
CC#CC1=CC(C[O])C1	CC#CC1=CC(C[O-])C1	192